## Computed tautomeric equilibria (isolated molecules, 298.15 K, from a machine-learned potential, ±1.7 kJ/mol)

tautomer A	tautomer B	ΔH (A to B) (kJ/mol)	ΔG (A to B) (kJ/mol)	B at equilibrium (%)
CCCC(=O)COC	CCCC(O)=COC	31	33	<1
CCCC(=O)COC	CCC=C(O)COC	35	39	<1
CCCC(=O)CS	CCCC(O)C=S	57	59	<1
CCCC(=O)CS	CCCC(O)=CS	24	26	<1
CCCC(=O)CS	CCC=C(O)CS	39	40	<1
CCCC(=O)C[N+](=O)[O-]	CCCC(O)=C[N+](=O)[O-]	-3	3	22
CCCC(=O)C[N+](=O)[O-]	CCCC(O)=C=[N+]([O-])O	191	190	<1
CCCC(=O)C[N+](=O)[O-]	CCC=C(O)C[N+](=O)[O-]	31	33	<1
CCCC(=O)C[N+](=O)[O-]	CCCC(=O)C=[N+]([O-])O	36	39	<1
COC(=O)CC(=O)CF	COC(O)=CC(=O)CF	27	32	<1
COC(=O)CC(=O)CF	COC(O)=CC(O)=CF	119	123	<1
COC(=O)CC(=O)CF	COC(=O)C=C(O)CF	-9	-5	89
COC(=O)CC(=O)CF	COC(=O)CC(O)=CF	40	42	<1
COC(=O)CC(=O)CN	COC(O)=CC(O)=CN	100	106	<1
COC(=O)CC(=O)CN	COC(=O)C=C(O)CN	-7	-1	61
COC(=O)CC(=O)CN	COC(=O)CC(O)C=N	22	27	<1
COC(=O)CC(=O)CN	COC(O)=CC(=O)CN	24	29	<1
COCC(=O)CC#N	COCC(O)=CC#N	12	13	<1
COCC(=O)CC#N	COC=C(O)CC#N	24	24	<1
COCC(=O)CC(C)C	COCC(O)=CC(C)C	36	37	<1
COCC(=O)CC(C)C	COC=C(O)CC(C)C	29	30	<1
COCC(=O)CCN	COC=C(O)CCN	33	33	<1
COCC(=O)CCN	COCC(O)=CCN	30	32	<1